Computed conformers (isolated molecules, atoms numbered as in the SMILES, hydrogens last, from a machine-learned potential, ±0.1 kcal/mol)

COC(=O)[C@@H]1[C@@H]2C[C@@H](O)C[C@@H](NO)[C@@]12C#N:

{"conformer": "1", "shape": "C1-O2-C3-O4 -6°; O2-C3-C5-C6 1°; C7-C8-O9-H25 -164°; C10-C11-N12-O13 -162°; C11-N12-O13-H30 -122°", "delta_e_kcal_per_mol": 0.00}
{"conformer": "2", "shape": "C1-O2-C3-O4 2°; O2-C3-C5-C6 179°; C7-C8-O9-H25 -66°; C10-C11-N12-O13 -162°; C11-N12-O13-H30 -126°", "delta_e_kcal_per_mol": 0.22}
{"conformer": "3", "shape": "C1-O2-C3-O4 -6°; O2-C3-C5-C6 -3°; C7-C8-O9-H25 -65°; C10-C11-N12-O13 -66°; C11-N12-O13-H30 126°", "delta_e_kcal_per_mol": 1.25}
{"conformer": "4", "shape": "C1-O2-C3-O4 2°; O2-C3-C5-C6 172°; C7-C8-O9-H25 -167°; C10-C11-N12-O13 -66°; C11-N12-O13-H30 125°", "delta_e_kcal_per_mol": 1.35}
{"conformer": "5", "shape": "C1-O2-C3-O4 2°; O2-C3-C5-C6 169°; C7-C8-O9-H25 -65°; C10-C11-N12-O13 -66°; C11-N12-O13-H30 124°", "delta_e_kcal_per_mol": 1.46}

COC(=O)[C@@H]1[C@@H]2C[C@@H](O)C[C@H](NO)[C@@]12C#N:

{"conformer": "1", "shape": "C1-O2-C3-O4 -7°; O2-C3-C5-C6 4°; C7-C8-O9-H25 -61°; C10-C11-N12-O13 -175°; C11-N12-O13-H30 -127°; C5 on C6 equatorial; O9 on C8 axial; N12 on C11 equatorial; C15 on C14 axial; C5 on C14 equatorial", "delta_e_kcal_per_mol": 0.00}
{"conformer": "2", "shape": "C1-O2-C3-O4 2°; O2-C3-C5-C6 -172°; C7-C8-O9-H25 -178°; C10-C11-N12-O13 -175°; C11-N12-O13-H30 -128°; C5 on C6 equatorial; O9 on C8 axial; N12 on C11 equatorial; C15 on C14 axial; C5 on C14 equatorial", "delta_e_kcal_per_mol": 0.01}
{"conformer": "3", "shape": "C1-O2-C3-O4 3°; O2-C3-C5-C6 164°; C7-C8-O9-H25 -61°; C10-C11-N12-O13 170°; C11-N12-O13-H30 121°; C5 on C6 equatorial; O9 on C8 axial; N12 on C11 equatorial; C15 on C14 axial; C5 on C14 equatorial", "delta_e_kcal_per_mol": 0.71}

COC(=O)[C@@H]1[C@@H]2C[C@H](O)C[C@@H](NO)[C@@]12C#N:

{"conformer": "1", "shape": "C1-O2-C3-O4 -7°; O2-C3-C5-C6 1°; C7-C8-O9-H25 -62°; C10-C11-N12-O13 -163°; C11-N12-O13-H30 -130°; C5 on C6 equatorial; O9 on C8 equatorial; N12 on C11 axial; C15 on C14 axial; C5 on C14 equatorial", "delta_e_kcal_per_mol": 0.00}
{"conformer": "2", "shape": "C1-O2-C3-O4 2°; O2-C3-C5-C6 -178°; C7-C8-O9-H25 -61°; C10-C11-N12-O13 -163°; C11-N12-O13-H30 -130°; C5 on C6 equatorial; O9 on C8 equatorial; N12 on C11 axial; C15 on C14 axial; C5 on C14 equatorial", "delta_e_kcal_per_mol": 0.26}
{"conformer": "3", "shape": "C1-O2-C3-O4 2°; O2-C3-C5-C6 176°; C7-C8-O9-H25 170°; C10-C11-N12-O13 -164°; C11-N12-O13-H30 -130°; C5 on C6 equatorial; O9 on C8 equatorial; N12 on C11 axial; C15 on C14 axial; C5 on C14 equatorial", "delta_e_kcal_per_mol": 1.57}
{"conformer": "4", "shape": "C1-O2-C3-O4 2°; O2-C3-C5-C6 174°; C7-C8-O9-H25 -66°; C10-C11-N12-O13 -71°; C11-N12-O13-H30 -122°; C5 on C6 equatorial; O9 on C8 equatorial; N12 on C11 axial; C15 on C14 axial; C5 on C14 equatorial", "delta_e_kcal_per_mol": 3.69}

COC(=O)[C@@H]1[C@@H]2C[C@H](O)C[C@H](NO)[C@@]12C#N:

{"conformer": "1", "shape": "C1-O2-C3-O4 -7°; O2-C3-C5-C6 -4°; C7-C8-O9-H25 -64°; C10-C11-N12-O13 169°; C11-N12-O13-H30 121°; C5 on C6 equatorial; O9 on C8 equatorial; N12 on C11 equatorial; C15 on C14 axial; C5 on C14 equatorial", "delta_e_kcal_per_mol": 0.00}
{"conformer": "2", "shape": "C1-O2-C3-O4 2°; O2-C3-C5-C6 168°; C7-C8-O9-H25 -63°; C10-C11-N12-O13 169°; C11-N12-O13-H30 122°; C5 on C6 equatorial; O9 on C8 equatorial; N12 on C11 equatorial; C15 on C14 axial; C5 on C14 equatorial", "delta_e_kcal_per_mol": 0.35}
{"conformer": "3", "shape": "C1-O2-C3-O4 2°; O2-C3-C5-C6 -177°; C7-C8-O9-H25 -65°; C10-C11-N12-O13 57°; C11-N12-O13-H30 127°; C5 on C6 equatorial; O9 on C8 equatorial; N12 on C11 equatorial; C15 on C14 axial; C5 on C14 equatorial", "delta_e_kcal_per_mol": 1.31}
{"conformer": "4", "shape": "C1-O2-C3-O4 3°; O2-C3-C5-C6 165°; C7-C8-O9-H25 172°; C10-C11-N12-O13 170°; C11-N12-O13-H30 121°; C5 on C6 equatorial; O9 on C8 equatorial; N12 on C11 equatorial; C15 on C14 axial; C5 on C14 equatorial", "delta_e_kcal_per_mol": 1.70}
{"conformer": "5", "shape": "C1-O2-C3-O4 2°; O2-C3-C5-C6 180°; C7-C8-O9-H25 176°; C10-C11-N12-O13 57°; C11-N12-O13-H30 127°; C5 on C6 equatorial; O9 on C8 equatorial; N12 on C11 equatorial; C15 on C14 axial; C5 on C14 equatorial", "delta_e_kcal_per_mol": 2.12}

C=CNNc1ccncc1C(C)=O:

{"conformer": "1", "shape": "C1-C2-N3-N4 16°; C2-N3-N4-C5 -98°; N3-N4-C5-C6 -14°; C9-C10-C11-C12 -3°; hydrogen bond N4-H···O13 1.88 Å", "delta_e_kcal_per_mol": 0.00}
{"conformer": "2", "shape": "C1-C2-N3-N4 142°; C2-N3-N4-C5 110°; N3-N4-C5-C6 7°; C9-C10-C11-C12 1°; hydrogen bond N4-H···O13 1.87 Å", "delta_e_kcal_per_mol": 1.68}
{"conformer": "3", "shape": "C1-C2-N3-N4 141°; C2-N3-N4-C5 124°; N3-N4-C5-C6 -4°; C9-C10-C11-C12 0°; hydrogen bond N4-H···O13 1.86 Å", "delta_e_kcal_per_mol": 1.69}

CC(=O)Nc1[nH]nc2c(O)cncc12:

{"conformer": "1", "shape": "C1-C2-N4-C5 -179°; C2-N4-C5-N6 0°; C8-C9-O10-H20 0°; hydrogen bond N6-H···O3 2.04 Å", "delta_e_kcal_per_mol": 0.00}
{"conformer": "2", "shape": "C1-C2-N4-C5 179°; C2-N4-C5-N6 0°; C8-C9-O10-H20 180°; hydrogen bond N6-H···O3 2.05 Å", "delta_e_kcal_per_mol": 3.17}
{"conformer": "3", "shape": "C1-C2-N4-C5 -177°; C2-N4-C5-N6 -139°; C8-C9-O10-H20 0°", "delta_e_kcal_per_mol": 7.30}